Conformers, computed (isolated molecules, atoms numbered as in the SMILES, hydrogens last, ±0.1 kcal/mol)

C/C(=C\[N+](=O)[O-])CC#N

conformer	shape	energy above the lowest (kcal/mol)
1	C2-C3-N4-O5 -154°; C1-C2-C7-C8 -175°	0.00
2	C2-C3-N4-O5 157°; C1-C2-C7-C8 -62°	0.49
3	C2-C3-N4-O5 -19°; C1-C2-C7-C8 56°	0.51

O=[N+]([O-])[C@H]1CCCO1

conformer	shape	energy above the lowest (kcal/mol)
1	O1-N2-C4-C5 86°	0.00
2	O1-N2-C4-C5 86°	0.76

CC(=O)OCc1ccc(C)cc1

conformer	shape	energy above the lowest (kcal/mol)
1	C1-C2-O4-C5 177°; C2-O4-C5-C6 -86°; O4-C5-C6-C7 94°	0.00
2	C1-C2-O4-C5 177°; C2-O4-C5-C6 -85°; O4-C5-C6-C7 98°	0.03
3	C1-C2-O4-C5 -179°; C2-O4-C5-C6 88°; O4-C5-C6-C7 90°	0.07
4	C1-C2-O4-C5 180°; C2-O4-C5-C6 -179°; O4-C5-C6-C7 -89°	0.66
5	C1-C2-O4-C5 -180°; C2-O4-C5-C6 180°; O4-C5-C6-C7 8°	1.43

CCO[C@]1(S(=O)(=O)Nc2nccs2)CCO[C@H]1C(=O)CCCO

conformer	shape	energy above the lowest (kcal/mol)
1	C1-C2-O3-C4 -169°; C2-O3-C4-S5 81°; O3-C4-S5-O6 156°; C4-S5-N8-C9 -84°; S5-N8-C9-N10 146°; hydrogen bond N8-H···O19 1.91 Å	0.00
2	C1-C2-O3-C4 -121°; C2-O3-C4-S5 -84°; O3-C4-S5-O6 166°; C4-S5-N8-C9 -85°; S5-N8-C9-N10 158°; hydrogen bond N8-H···O19 2.04 Å	0.06
3	C1-C2-O3-C4 -128°; C2-O3-C4-S5 73°; O3-C4-S5-O6 -76°; C4-S5-N8-C9 82°; S5-N8-C9-N10 -143°; hydrogen bond N8-H···O19 2.04 Å	2.38
4	C1-C2-O3-C4 179°; C2-O3-C4-S5 76°; O3-C4-S5-O6 155°; C4-S5-N8-C9 -73°; S5-N8-C9-N10 -45°; hydrogen bond N8-H···O19 1.92 Å	4.14

C=CC[C@H](C=C)OC(C)=N

conformer	shape	energy above the lowest (kcal/mol)
1	C1-C2-C3-C4 118°; C2-C3-C4-C5 -70°; C3-C4-C5-C6 -123°; C3-C4-O7-C8 -83°; C4-O7-C8-C9 180°	0.00
2	C1-C2-C3-C4 -119°; C2-C3-C4-C5 -179°; C3-C4-C5-C6 -121°; C3-C4-O7-C8 -103°; C4-O7-C8-C9 176°	0.44
3	C1-C2-C3-C4 -120°; C2-C3-C4-C5 59°; C3-C4-C5-C6 115°; C3-C4-O7-C8 -84°; C4-O7-C8-C9 -180°	0.50
4	C1-C2-C3-C4 -105°; C2-C3-C4-C5 -61°; C3-C4-C5-C6 -118°; C3-C4-O7-C8 -83°; C4-O7-C8-C9 -180°	0.55
5	C1-C2-C3-C4 116°; C2-C3-C4-C5 61°; C3-C4-C5-C6 108°; C3-C4-O7-C8 -79°; C4-O7-C8-C9 178°	0.73

O=C[C@H](/C=C\Cl)C(F)F

conformer	shape	energy above the lowest (kcal/mol)
1	O1-C2-C3-C4 140°; C2-C3-C4-C5 83°; C2-C3-C7-F8 -170°	0.00
2	O1-C2-C3-C4 136°; C2-C3-C4-C5 -50°; C2-C3-C7-F8 172°	2.42
3	O1-C2-C3-C4 -39°; C2-C3-C4-C5 -55°; C2-C3-C7-F8 -170°	2.62
4	O1-C2-C3-C4 -27°; C2-C3-C4-C5 -58°; C2-C3-C7-F8 -53°	2.65